Calculated enthalpies of homolysis (isolated molecules, 298.15 K, some bonds left out, ±0.5 kcal/mol)

**ON=C(CB(O)O)B(O)O**

| bond | radicals formed | enthalpy of homolysis (kcal/mol) |
| --- | --- | --- |
| N-O | hydroxyl radical, [OH] + [N]=C(CB(O)O)B(O)O | 63.1 |
| O-H | [O]N=C(CB(O)O)B(O)O + hydrogen atom, [H] | 83.2 |
| C-H | ON=C([CH]B(O)O)B(O)O + hydrogen atom, [H] | 87.6 |
| C-B | [CH2]C(=NO)B(O)O + O[B]O | 92.1 |
| C-B | ON=[C]CB(O)O + O[B]O | 108.7 |
| O-H | [O]B(O)CC(=NO)B(O)O + hydrogen atom, [H] | 113.1 |
| O-H | [O]B(O)C(CB(O)O)=NO + hydrogen atom, [H] | 115.9 |
| B-O | O[B]CC(=NO)B(O)O + hydroxyl radical, [OH] | 148.4 |
| B-O | O[B]C(CB(O)O)=NO + hydroxyl radical, [OH] | 150.6 |

**C#Cc1cc(C(C)C)ccn1**

| bond | radicals formed | enthalpy of homolysis (kcal/mol) |
| --- | --- | --- |
| C-C | C#Cc1cc([CH]C)ccn1 + methyl radical, [CH3] | 77.3 |
| C-H | C#Cc1cc([C](C)C)ccn1 + hydrogen atom, [H] | 86.9 |
| C-C | C#Cc1c[c]ccn1 + isopropyl radical, C[CH]C | 101.4 |
| C-H | C#Cc1cc(C([CH2])C)ccn1 + hydrogen atom, [H] | 101.8 |
| C-H | C#Cc1cc(C(C)C)c[c]n1 + hydrogen atom, [H] | 107.2 |
| C-H | C#Cc1cc(C(C)C)[c]cn1 + hydrogen atom, [H] | 113.0 |
| C-H | C#Cc1[c]c(C(C)C)ccn1 + hydrogen atom, [H] | 113.2 |
| C-H | [C]#Cc1cc(C(C)C)ccn1 + hydrogen atom, [H] | 132.2 |
| C-C | [C]#C + CC(C)c1c[c]ncc1 | 133.1 |

**[O-][O+]=Cc1ccncc1**

| bond | radicals formed | enthalpy of homolysis (kcal/mol) |
| --- | --- | --- |
| C-H | [O-][O+]=Cc1c[c]ncc1 + hydrogen atom, [H] | 108.0 |
| C-H | [O-][O+]=[C]c1ccncc1 + hydrogen atom, [H] | 110.1 |
| C-H | [O-][O+]=Cc1[c]cncc1 + hydrogen atom, [H] | 113.4 |

**COc1ccc(C(F)(F)F)cc1S**

| bond | radicals formed | enthalpy of homolysis (kcal/mol) |
| --- | --- | --- |
| C-O | methyl radical, [CH3] + [O]c1ccc(C(F)(F)F)cc1S | 60.9 |
| S-H | COc1ccc(C(F)(F)F)cc1[S] + hydrogen atom, [H] | 82.5 |
| C-S | COc1[c]cc(C(F)(F)F)cc1 + sulfanyl radical, [SH] | 88.4 |
| C-H | [CH2]Oc1ccc(C(F)(F)F)cc1S + hydrogen atom, [H] | 98.5 |
| C-O | methoxy radical, C[O] + FC(F)(F)c1cc[c]c(S)c1 | 103.7 |
| C-C | COc1cc[c]cc1S + F[C](F)F | 111.7 |
| C-H | COc1[c]cc(C(F)(F)F)cc1S + hydrogen atom, [H] | 112.8 |
| C-H | COc1ccc(C(F)(F)F)[c]c1S + hydrogen atom, [H] | 114.6 |
| C-H | COc1c[c]c(C(F)(F)F)cc1S + hydrogen atom, [H] | 114.6 |
| C-F | COc1ccc([C](F)F)cc1S + fluorine atom, [F] | 120.0 |